Computed positions (Å) and forces (eV/Å, ±0.009), one bond to hydrogen stretched or pressed. Atoms in the order of the SMILES, hydrogens last

molecule,bond,relaxed length (Å),length (Å),"force on H, away from its neighbour (eV/Å)",energy above the relaxed shape (eV)
O=C(O)CC/N=C/S,S8–H15,1.338,1.606,-3.583,0.606
COC(=O)C[C@@](O)(OC)c1ccc(C#N)cc1,C9–H25,1.087,1.001,3.718,0.148

O=C(O)CC/N=C/S:

atom x y z Fx Fy Fz
O1 -1.294 1.187 0.793 -0.003 -0.031 -0.006
C2 -1.612 0.144 0.282 0.007 0.051 -0.001
O3 -2.782 -0.019 -0.366 0.007 -0.030 -0.006
C4 -0.803 -1.123 0.300 -0.032 -0.003 0.029
C5 0.653 -0.861 0.637 0.009 -0.027 0.020
N6 1.298 -0.192 -0.483 -0.016 -0.014 0.050
C7 1.671 1.002 -0.285 0.042 -0.086 -0.236
S8 2.441 1.980 -1.513 -0.035 -2.452 -2.393
H9 -3.244 0.827 -0.312 -0.005 0.022 0.010
H10 -0.897 -1.616 -0.665 0.005 -0.011 -0.022
H11 -1.258 -1.781 1.044 0.006 -0.002 -0.002
H12 0.719 -0.280 1.562 -0.003 0.000 0.002
H13 1.155 -1.816 0.789 -0.005 0.013 0.003
H14 1.537 1.531 0.660 0.008 0.044 0.014
H15 2.417 0.825 -2.629 0.013 2.527 2.541

COC(=O)C[C@@](O)(OC)c1ccc(C#N)cc1:

atom x y z Fx Fy Fz
C1 4.699 -1.505 -0.212 0.005 -0.010 -0.007
O2 3.618 -0.578 -0.029 -0.002 -0.001 -0.004
C3 2.500 -0.894 -0.677 0.003 -0.034 -0.017
O4 2.391 -1.881 -1.372 0.003 0.035 0.019
C5 1.411 0.125 -0.472 0.006 -0.022 -0.005
C6 0.052 -0.557 -0.285 0.005 0.000 0.055
O7 -0.284 -1.340 -1.386 -0.023 -0.022 -0.011
O8 0.216 -1.328 0.887 0.104 0.099 -0.003
C9 -0.899 -2.149 1.209 0.554 2.281 2.594
C10 -1.031 0.493 -0.105 -0.026 0.020 0.009
C11 -1.902 0.814 -1.141 0.008 0.003 -0.010
C12 -2.860 1.806 -0.969 -0.012 0.004 0.021
C13 -2.949 2.480 0.248 0.030 -0.012 0.011
C14 -3.936 3.504 0.430 -0.021 0.020 0.002
N15 -4.731 4.334 0.578 0.011 -0.013 -0.001
C16 -2.078 2.160 1.294 -0.018 -0.009 -0.059
C17 -1.125 1.171 1.111 0.019 -0.014 0.014
H18 5.524 -1.103 0.364 -0.007 -0.001 -0.002
H19 4.412 -2.487 0.153 0.002 0.006 0.001
H20 4.958 -1.575 -1.265 -0.002 0.005 0.010
H21 1.365 0.758 -1.358 0.000 0.008 -0.003
H22 1.642 0.745 0.390 -0.003 0.006 0.003
H23 0.517 -1.833 -1.623 0.008 -0.005 0.001
H24 -1.793 -1.548 1.393 0.031 0.023 0.056
H25 -1.086 -2.803 0.474 -0.676 -2.419 -2.741
H26 -0.629 -2.679 2.116 0.003 0.043 0.055
H27 -1.830 0.281 -2.076 -0.001 -0.002 0.004
H28 -3.540 2.058 -1.769 0.000 -0.003 -0.005
H29 -2.158 2.683 2.235 0.003 0.012 0.027
H30 -0.458 0.906 1.920 -0.003 0.001 -0.015